**Calculated electron affinities of radicals (gas phase, 298.15 K, machine-learned potential, ±2 kJ/mol)**

radical: anion | electron affinity (kJ/mol)
CN(CC[O])C(=O)CC=O: CN(CC[O-])C(=O)CC=O | 264
CN(CCO)C(=O)[CH]C=O: CN(CCO)C(=O)[CH-]C=O | 289
CN(CC[O])C(=O)CCN: CN(CC[O-])C(=O)CCN | 227
CN(CCO)C(=O)[CH]CN: CN(CCO)C(=O)[CH-]CN | 198
CN(CC[O])C(=O)CCc1ccccc1: CN(CC[O-])C(=O)CCc1ccccc1 | 246
CN(CCO)C(=O)[CH]Cc1ccccc1: CN(CCO)C(=O)[CH-]Cc1ccccc1 | 204